**Bond lengths and angles, calculated (gas phase, atoms numbered as in the SMILES, hydrogens last)**

COC(=O)c1ccccc1O[C@@H](C)SC

bond: length (Å)
- C1-O2: 1.431
- O2-C3: 1.345
- C3=O4: 1.207
- C3-C5: 1.487
- C5:C6: 1.398
- C6:C7: 1.386
- C7:C8: 1.391
- C8:C9: 1.388
- C9:C10: 1.391
- C10-O11: 1.368
- O11-C12: 1.431
- C12-C13: 1.509
- C12-S14: 1.813
- S14-C15: 1.802
- C10:C5: 1.403

angle: value (degrees)
- C1-O2-C3: 114.2
- O2-C3-O4: 122.6
- O2-C3-C5: 111.4
- O4-C3-C5: 126.0
- C3-C5-C6: 119.5
- C3-C5-C10: 121.5
- C6-C5-C10: 118.9
- C5-C6-C7: 121.0
- C6-C7-C8: 119.6
- C7-C8-C9: 120.1
- C8-C9-C10: 120.4
- C9-C10-O11: 118.5
- C9-C10-C5: 119.9
- O11-C10-C5: 121.5

CN(C)/C=C/N(C)C[SiH3]

bond: length (Å)
- C1-N2: 1.452
- N2-C3: 1.443
- N2-C4: 1.402
- C4=C5: 1.344
- C5-N6: 1.407
- N6-C7: 1.455
- N6-C8: 1.455
- C8-Si9: 1.885

angle: value (degrees)
- C1-N2-C3: 112.5
- C1-N2-C4: 113.0
- C3-N2-C4: 115.7
- N2-C4-C5: 126.0
- C4-C5-N6: 126.2
- C5-N6-C7: 112.3
- C5-N6-C8: 116.0
- C7-N6-C8: 112.9
- N6-C8-Si9: 112.3

CN(C)/C=C\N(C)C[SiH3]

bond: length (Å)
- C1-N2: 1.450
- N2-C3: 1.457
- N2-C4: 1.408
- C4=C5: 1.345
- C5-N6: 1.408
- N6-C7: 1.452
- N6-C8: 1.467
- C8-Si9: 1.879

angle: value (degrees)
- C1-N2-C3: 111.6
- C1-N2-C4: 112.8
- C3-N2-C4: 113.6
- N2-C4-C5: 126.3
- C4-C5-N6: 126.9
- C5-N6-C7: 112.2
- C5-N6-C8: 114.1
- C7-N6-C8: 112.2
- N6-C8-Si9: 114.0

C#CC(=O)C(=O)CC

bond: length (Å)
- C1#C2: 1.206
- C2-C3: 1.448
- C3=O4: 1.211
- C3-C5: 1.537
- C5=O6: 1.208
- C5-C7: 1.501
- C7-C8: 1.517

angle: value (degrees)
- C1-C2-C3: 179.5
- C2-C3-O4: 123.1
- C2-C3-C5: 116.1
- O4-C3-C5: 120.8
- C3-C5-O6: 119.3
- C3-C5-C7: 115.8
- O6-C5-C7: 124.8
- C5-C7-C8: 112.5

O=C(CO)Cc1ccc(F)cc1

bond: length (Å)
- O1=C2: 1.213
- C2-C3: 1.510
- C3-O4: 1.396
- C2-C5: 1.510
- C5-C6: 1.512
- C6:C7: 1.396
- C7:C8: 1.388
- C8:C9: 1.384
- C9-F10: 1.342
- C9:C11: 1.381
- C11:C12: 1.392
- C12:C6: 1.392

angle: value (degrees)
- O1-C2-C3: 119.9
- O1-C2-C5: 122.5
- C3-C2-C5: 117.6
- C2-C3-O4: 111.6
- C2-C5-C6: 109.5
- C5-C6-C7: 119.9
- C5-C6-C12: 121.1
- C7-C6-C12: 119.0
- C6-C7-C8: 120.8
- C7-C8-C9: 118.5
- C8-C9-F10: 118.8
- C8-C9-C11: 122.3
- F10-C9-C11: 118.9
- C9-C11-C12: 118.4